Conformers of CP(C)[C@@H](C#N)CC(F)F (computed, gas phase, atoms numbered as in the SMILES, hydrogens last, ±0.1 kcal/mol)

conformer,shape,ΔE (kcal/mol)
1,C1-P2-C4-C5 -49°; P2-C4-C7-C8 173°; C4-C7-C8-F9 -179°,0.00
2,C1-P2-C4-C5 56°; P2-C4-C7-C8 67°; C4-C7-C8-F9 179°,0.88
3,C1-P2-C4-C5 63°; P2-C4-C7-C8 178°; C4-C7-C8-F9 -179°,1.51
4,C1-P2-C4-C5 -75°; P2-C4-C7-C8 173°; C4-C7-C8-F9 -63°,2.79
5,C1-P2-C4-C5 159°; P2-C4-C7-C8 159°; C4-C7-C8-F9 56°,3.10